Tautomers (computed, gas phase, 298.15 K, machine-learned potential, ±3 kJ/mol)

tautomer A: tautomer B; ΔH (A to B) (kJ/mol); ΔG (A to B) (kJ/mol); B at equilibrium (%)
CC(=O)NCC(C)(C)c1nncnc1Cl: C=C(O)NCC(C)(C)c1nncnc1Cl; 113.5; 115.7; <1
CC(=O)NCC(C)(C)c1nncnc1Cl: CC(O)=NCC(C)(C)c1nncnc1Cl; 61.0; 62.2; <1
CC(=O)NCC1(N)CCC1N(N)CCO: CC(O)=NCC1(N)CCC1N(N)CCO; 73.8; 75.6; <1
CC(=O)NCC1(N)CCC1N(N)CCO: C=C(O)NCC1(N)CCC1N(N)CCO; 133.6; 134.6; <1
CC(=O)NCN(C)C1(F)CCCCC(C(N)=O)C1: CC(O)=NCN(C)C1(F)CCCCC(=C(N)O)C1; 136.9; 146.9; <1
CC(=O)NCN(C)C1(F)CCCCC(C(N)=O)C1: CC(=O)NCN(C)C1(F)CCCCC(=C(N)O)C1; 102.8; 108.6; <1
CC(=O)NCN(C)C1(F)CCCCC(C(N)=O)C1: C=C(O)NCN(C)C1(F)CCCCC(C(N)=O)C1; 120.0; 122.2; <1